Conformers, computed (gas phase, atoms numbered as in the SMILES, hydrogens last, ±0.4 kJ/mol)

CC(=O)N(/C=N/O)[C@@]1(F)OCN[C@]1(C#C[C@@H]1CC[C@@H]1Cl)S(N)(=O)=O

conformer: shape, energy above the lowest (kJ/mol)
1: C1-C2-N4-C5 177°; C2-N4-C5-N6 135°; C5-N6-O7-H29 178°; C2-N4-C8-F9 44°; N12-C13-S21-N22 -177°, 0.00
2: C1-C2-N4-C5 13°; C2-N4-C5-N6 126°; C5-N6-O7-H29 180°; C2-N4-C8-F9 48°; N12-C13-S21-N22 -177°, 0.49
3: C1-C2-N4-C5 14°; C2-N4-C5-N6 34°; C5-N6-O7-H29 179°; C2-N4-C8-F9 45°; N12-C13-S21-N22 -76°; hydrogen bond N22-H···O3 2.04 Å, 2.48
4: C1-C2-N4-C5 -28°; C2-N4-C5-N6 -32°; C5-N6-O7-H29 178°; C2-N4-C8-F9 -169°; N12-C13-S21-N22 -177°; hydrogen bond N12-H···O3 2.29 Å, 2.99
5: C1-C2-N4-C5 176°; C2-N4-C5-N6 -180°; C5-N6-O7-H29 -171°; C2-N4-C8-F9 22°; N12-C13-S21-N22 75°; hydrogen bond N12-H···O24 2.22 Å, 6.74

C=C([SiH3])/C=C\[Si](C)(C)C

1: C1-C2-C4-C5 62°; C4-C5-Si6-C7 37°, 0.00
2: C1-C2-C4-C5 64°; C4-C5-Si6-C7 159°, 0.03
3: C1-C2-C4-C5 -60°; C4-C5-Si6-C7 -157°, 7.00

C#CCC[C@@H](C)c1c(Br)cc(CO)c(C#N)c1/C=N\O

1: C2-C3-C4-C5 -53°; C3-C4-C5-C6 -173°; C4-C5-C7-C8 133°; C10-C11-C12-O13 -14°; C11-C12-O13-H33 -74°, 0.00
2: C2-C3-C4-C5 178°; C3-C4-C5-C6 59°; C4-C5-C7-C8 97°; C10-C11-C12-O13 1°; C11-C12-O13-H33 -180°, 5.15
3: C2-C3-C4-C5 -178°; C3-C4-C5-C6 82°; C4-C5-C7-C8 133°; C10-C11-C12-O13 -2°; C11-C12-O13-H33 -180°, 5.75

CCOc1cc(CCCc2ccccc2)c2ccccc2c1

1: C1-C2-O3-C4 -180°; C2-O3-C4-C5 179°; C5-C6-C7-C8 -101°; C6-C7-C8-C9 -170°; C7-C8-C9-C10 65°, 0.00
2: C1-C2-O3-C4 177°; C2-O3-C4-C5 -175°; C5-C6-C7-C8 104°; C6-C7-C8-C9 -61°; C7-C8-C9-C10 76°, 3.75
3: C1-C2-O3-C4 -180°; C2-O3-C4-C5 179°; C5-C6-C7-C8 64°; C6-C7-C8-C9 63°; C7-C8-C9-C10 63°, 6.04
4: C1-C2-O3-C4 -180°; C2-O3-C4-C5 179°; C5-C6-C7-C8 0°; C6-C7-C8-C9 -179°; C7-C8-C9-C10 -61°, 6.55
5: C1-C2-O3-C4 -180°; C2-O3-C4-C5 179°; C5-C6-C7-C8 1°; C6-C7-C8-C9 180°; C7-C8-C9-C10 -180°, 7.36